Electron affinities of radicals, calculated (gas phase, 298.15 K, machine-learned potential, ±1.9 kJ/mol)

radical: anion | electron affinity (kJ/mol)
CC([NH])(C#N)C(N)=O: CC([NH-])(C#N)C(N)=O | 218
CC(N)(C#N)C([NH])=O: CC(N)(C#N)C([NH-])=O | 347